**Computed reaction enthalpies from bond strengths (gas phase, 298.15 K, bond dissociation enthalpies in kcal/mol, ±0.5 kcal/mol)**

CN(C)CN=CCCN + [H][H] (hydrogen) -> N (ammonia) + CCC=NCN(C)C
Broken: N-C in CN(C)CN=CCCN 86.1, H-H in [H][H] (hydrogen) 104.1
Formed: N-H in N (ammonia) 107.2, C-H in CCC=NCN(C)C 101.8
ΔH = 190.2 - 209.0 = -18.8 kcal/mol